Proton affinities, calculated (gas phase, 298.15 K, machine-learned potential, ±2 kJ/mol)

CC(=CC(=O)O)P(C)C

ion formed,atom,proton affinity (kJ/mol)
CC(=CC(=O)O)[PH+](C)C,P,962
CC(=CC(O)=[OH+])P(C)C,O,885

CC(=CC(=O)O)[N+](=O)[O-]

ion formed,atom,proton affinity (kJ/mol)
CC(=CC(O)=[OH+])[N+](=O)[O-],O,807

CC(=CC(N)=O)C(F)F

ion formed,atom,proton affinity (kJ/mol)
CC(=CC(N)=[OH+])C(F)F,O,876

CC(=CC1CO1)S(C)=O

ion formed,atom,proton affinity (kJ/mol)
CC(=CC1CO1)S(C)=[OH+],O,915

CC(=CC=O)C(C)(C)C

ion formed,atom,proton affinity (kJ/mol)
CC(=CC=[OH+])C(C)(C)C,O,868

CC(=CCC#N)N(C)C

ion formed,atom,proton affinity (kJ/mol)
CC(=CCC#N)[NH+](C)C,N,935
CC(=CCC#[NH+])N(C)C,N,832

CC(=CCC#N)S(C)=O

ion formed,atom,proton affinity (kJ/mol)
CC(=CCC#N)S(C)=[OH+],O,896